A relaxed molecule, calculated positions (Å). Atoms in the order of the SMILES, hydrogens last

atom x y z
C1 -2.409 -0.302 -1.155
C2 -1.521 0.687 -1.220
C3 -0.313 0.841 -0.353
O4 -0.342 -0.194 0.658
C5 0.537 -0.036 1.651
O6 1.260 0.916 1.786
C7 0.531 -1.229 2.568
Br8 1.482 -2.672 1.679
B9 1.012 0.734 -1.233
O10 1.301 1.799 -2.022
O11 1.794 -0.373 -1.268
H12 -3.242 -0.335 -1.842
H13 -2.326 -1.089 -0.422
H14 -1.621 1.464 -1.969
H15 -0.336 1.813 0.143
H16 -0.471 -1.593 2.762
H17 1.071 -1.003 3.477
H18 2.085 1.652 -2.557
H19 1.512 -1.081 -0.683

Bonds of each atom but hydrogen, with their lengths:
C1: C2 1.331, H12 1.080, H13 1.079
C2: C1 1.331, C3 1.495, H14 1.084
C3: C2 1.495, O4 1.447, B9 1.594, H15 1.091
O4: C3 1.447, C5 1.336
C5: O4 1.336, O6 1.203, C7 1.505
O6: C5 1.203
C7: C5 1.505, Br8 1.943, H16 1.084, H17 1.081
Br8: C7 1.943
B9: C3 1.594, O10 1.357, O11 1.356
O10: B9 1.357, H18 0.960
O11: B9 1.356, H19 0.961

Double bonds: C1=C2, C5=O6

SMILES: C=C[C@@H](OC(=O)CBr)B(O)O